**Enthalpies of homolysis (computed, gas phase, 298.15 K, machine-learned potential, ±2 kJ/mol)**

CS(=O)(=O)CNC(=O)OCCc1ccccc1:

bond,radicals formed,enthalpy of homolysis (kJ/mol)
C-S,[CH3] (methyl radical) + O=C(NC[S](=O)=O)OCCc1ccccc1,300.8
C-S,C[S](=O)=O + [CH2]NC(=O)OCCc1ccccc1,277.0
C-N,[CH2]S(C)(=O)=O + [NH]C(=O)OCCc1ccccc1,416.2
C-N,CS(=O)(=O)C[NH] + O=[C]OCCc1ccccc1,431.2
C-O,CS(=O)(=O)CN[C]=O + [O]CCc1ccccc1,424.7
C-O,CS(=O)(=O)CNC([O])=O + [CH2]Cc1ccccc1,387.8
C-C,[CH2]OC(=O)NCS(C)(=O)=O + [CH2]c1ccccc1 (benzyl radical),328.8
C-C,[CH2]COC(=O)NCS(C)(=O)=O + [c]1ccccc1 (phenyl radical),435.6
C-H,[CH2]S(=O)(=O)CNC(=O)OCCc1ccccc1 + [H] (hydrogen atom),431.3
C-H,CS(=O)(=O)[CH]NC(=O)OCCc1ccccc1 + [H] (hydrogen atom),392.3
N-H,CS(=O)(=O)C[N]C(=O)OCCc1ccccc1 + [H] (hydrogen atom),455.8
C-H,CS(=O)(=O)CNC(=O)O[CH]Cc1ccccc1 + [H] (hydrogen atom),414.9
C-H,CS(=O)(=O)CNC(=O)OC[CH]c1ccccc1 + [H] (hydrogen atom),368.2
C-H,CS(=O)(=O)CNC(=O)OCCc1[c]cccc1 + [H] (hydrogen atom),473.0
C-H,CS(=O)(=O)CNC(=O)OCCc1c[c]ccc1 + [H] (hydrogen atom),462.8
C-H,CS(=O)(=O)CNC(=O)OCCc1cc[c]cc1 + [H] (hydrogen atom),472.8

C=CCOC=CCO:

bond,radicals formed,enthalpy of homolysis (kJ/mol)
C-C,[CH]=C (vinyl radical) + [CH2]OC=CCO,413.1
C-O,[CH2]C=C (allyl radical) + [O]C=CCO,206.4
C-O,C=CC[O] + [CH]=CCO,424.0
C-C,[CH]=COCC=C + [CH2]O,414.4
C-O,[CH2]C=COCC=C + [OH] (hydroxyl radical),330.3
C-H,[CH]=CCOC=CCO + [H] (hydrogen atom),466.8
C-H,C=[C]COC=CCO + [H] (hydrogen atom),458.0
C-H,C=C[CH]OC=CCO + [H] (hydrogen atom),347.5
C-H,C=CCO[C]=CCO + [H] (hydrogen atom),456.6
C-H,C=CCOC=[C]CO + [H] (hydrogen atom),464.4
C-H,C=CCOC=C[CH]O + [H] (hydrogen atom),346.3
O-H,C=CCOC=CC[O] + [H] (hydrogen atom),443.4

C#Cc1cncc(S)c1:

bond,radicals formed,enthalpy of homolysis (kJ/mol)
C-C,[C]#C + Sc1c[c]cnc1,583.8
C-S,C#Cc1c[c]cnc1 + [SH] (sulfanyl radical),367.1
C-H,[C]#Cc1cncc(S)c1 + [H] (hydrogen atom),551.5
C-H,C#Cc1[c]ncc(S)c1 + [H] (hydrogen atom),456.2
C-H,C#Cc1cn[c]c(S)c1 + [H] (hydrogen atom),449.6
S-H,C#Cc1cncc([S])c1 + [H] (hydrogen atom),339.7
C-H,C#Cc1[c]c(S)cnc1 + [H] (hydrogen atom),476.0

C=CCCC(=O)C=CF:

bond,radicals formed,enthalpy of homolysis (kJ/mol)
C-C,[CH]=C (vinyl radical) + [CH2]CC(=O)C=CF,419.0
C-C,[CH2]C=C (allyl radical) + [CH2]C(=O)C=CF,289.2
C-C,[CH2]CC=C + O=[C]C=CF,351.0
C-C,C=CCC[C]=O + [CH]=CF,415.0
C-F,[CH]=CC(=O)CCC=C + [F] (fluorine atom),517.7
C-H,[CH]=CCCC(=O)C=CF + [H] (hydrogen atom),462.9
C-H,C=[C]CCC(=O)C=CF + [H] (hydrogen atom),451.4
C-H,C=C[CH]CC(=O)C=CF + [H] (hydrogen atom),357.3
C-H,C=CC[CH]C(=O)C=CF + [H] (hydrogen atom),382.7
C-H,C=CCCC(=O)[C]=CF + [H] (hydrogen atom),476.7
C-H,C=CCCC(=O)C=[C]F + [H] (hydrogen atom),471.2

CC(CCO)c1c[nH]nn1:

bond,radicals formed,enthalpy of homolysis (kJ/mol)
C-C,[CH3] (methyl radical) + OCC[CH]c1c[nH]nn1,337.9
C-C,C[CH]c1c[nH]nn1 + [CH2]CO,337.9
C-C,[CH2]C(C)c1c[nH]nn1 + [CH2]O,369.9
C-O,[CH2]CC(C)c1c[nH]nn1 + [OH] (hydroxyl radical),399.7
C-C,C[CH]CCO + [c]1c[nH]nn1,466.2
C-H,[CH2]C(CCO)c1c[nH]nn1 + [H] (hydrogen atom),426.5
C-H,C[C](CCO)c1c[nH]nn1 + [H] (hydrogen atom),370.1
C-H,CC([CH]CO)c1c[nH]nn1 + [H] (hydrogen atom),417.1
C-H,CC(C[CH]O)c1c[nH]nn1 + [H] (hydrogen atom),388.1
O-H,CC(CC[O])c1c[nH]nn1 + [H] (hydrogen atom),440.7
C-H,CC(CCO)c1[c][nH]nn1 + [H] (hydrogen atom),502.8
N-H,CC(CCO)C1=C[N]N=N1 + [H] (hydrogen atom),438.9

CCc1cnccc1OC(F)(F)F:

bond,radicals formed,enthalpy of homolysis (kJ/mol)
C-C,[CH3] (methyl radical) + [CH2]c1cnccc1OC(F)(F)F,327.9
C-C,[CH2]C (ethyl radical) + FC(F)(F)Oc1[c]cncc1,438.6
C-O,CCc1[c]ccnc1 + [O]C(F)(F)F,460.6
C-O,CCc1cnccc1[O] + F[C](F)F,354.1
C-F,CCc1cnccc1O[C](F)F + [F] (fluorine atom),530.8
C-H,[CH2]Cc1cnccc1OC(F)(F)F + [H] (hydrogen atom),428.1
C-H,C[CH]c1cnccc1OC(F)(F)F + [H] (hydrogen atom),369.7
C-H,CCc1[c]nccc1OC(F)(F)F + [H] (hydrogen atom),450.8
C-H,CCc1cn[c]cc1OC(F)(F)F + [H] (hydrogen atom),451.4
C-H,CCc1cnc[c]c1OC(F)(F)F + [H] (hydrogen atom),477.6